**Geometry, calculated (isolated molecules, Å, at the energy minimum)**

20
C9H9FO
C -0.44 -1.85 0.74
H -1.21 -0.03 1.58
C -1.54 -0.86 0.97
H 2.42 2.01 -1.76
C 1.29 -0.36 -0.52
C 0.82 0.99 -0.67
O -0.38 1.41 -0.19
C 0.80 -1.49 0.04
H 1.47 -2.33 -0.04
H -1.93 -0.47 0.03
F -2.60 -1.47 1.63
C -0.51 2.72 -0.51
H -1.46 -3.44 1.68
H 0.74 4.16 -1.54
H 2.28 -0.47 -0.96
H -1.43 3.19 -0.19
C 0.58 3.17 -1.18
C -0.57 -3.11 1.16
H 0.22 -3.83 1.00
C 1.45 2.04 -1.29
SMILES: C=C(/C=C\c1ccco1)CF